Enthalpies of isomers, computed (gas phase, 298.15 K, machine-learned potential, ±0.01 eV)

C7H13NO:

| isomer | ΔH relative to the lowest isomer listed (eV) |
| --- | --- |
| CN(C)[C@@H]1O[C@@H]1C1CC1 | 0.011 |
| CN(C)[C@@H]1O[C@H]1C1CC1 | 0.000 |

C14H24N2OSi:

| isomer | ΔH relative to the lowest isomer listed (eV) |
| --- | --- |
| CC(=O)C[Si@@](C)(CC#N)[C@@H]1CCC[C@H]2CCN[C@@H]21 | 0.174 |
| CC(=O)C[Si@@](C)(CC#N)[C@H]1CCC[C@@H]2CCN[C@@H]21 | 0.172 |
| CC(=O)C[Si@@](C)(CC#N)[C@@H]1CCC[C@H]2CCN[C@H]21 | 0.058 |
| CC(=O)C[Si@@](C)(CC#N)[C@@H]1CCC[C@@H]2CCN[C@@H]21 | 0.000 |